## Conformers, computed (isolated molecules, atoms numbered as in the SMILES, hydrogens last, from a machine-learned potential, ±0.004 eV)

### F[C@@H]1O[C@H]1S

conformer,shape,ΔE (eV)
1,O3-C4-S5-H8 -88°,0.000
2,O3-C4-S5-H8 -176°,0.067

### FC[C@@H]1O[C@@H]1C(F)(F)F

conformer,shape,ΔE (eV)
1,F1-C2-C3-O4 -100°; O4-C5-C6-F7 77°,0.000
2,F1-C2-C3-O4 168°; O4-C5-C6-F7 88°,0.033
3,F1-C2-C3-O4 42°; O4-C5-C6-F7 -123°,0.160

### FC[C@@H]1O[C@@H]1C(F)F

conformer,shape,ΔE (eV)
1,F1-C2-C3-O4 50°; O4-C5-C6-F7 -150°,0.000
2,F1-C2-C3-O4 163°; O4-C5-C6-F7 82°,0.027
3,F1-C2-C3-O4 -98°; O4-C5-C6-F7 -44°,0.074
4,F1-C2-C3-O4 165°; O4-C5-C6-F7 -167°,0.091

### FC[C@@H]1O[C@H]1C(F)F

conformer,shape,ΔE (eV)
1,F1-C2-C3-O4 -84°; O4-C5-C6-F7 157°,0.000
2,F1-C2-C3-O4 53°; O4-C5-C6-F7 173°,0.008
3,F1-C2-C3-O4 161°; O4-C5-C6-F7 171°,0.038
4,F1-C2-C3-O4 -85°; O4-C5-C6-F7 -76°,0.066